Vibrations (calculated, gas phase, harmonic):

CC(=O)/C=C\c1ccc(F)cc1, C10H9FO

Harmonic vibrations (cm^-1): 15, 39, 116, 132, 142, 202, 277, 296, 394, 410, 428, 458, 509, 532, 617, 647, 712, 717, 729, 784, 833, 844, 871, 906, 964, 989, 1015, 1017, 1036, 1045, 1120, 1185, 1188, 1217, 1272, 1290, 1330, 1364, 1392, 1443, 1472, 1484, 1487, 1550, 1622, 1647, 1656, 1745, 3043, 3112, 3128, 3159, 3168, 3181, 3213, 3218, 3246
Zero-point energy: 428 kJ/mol
Entropy at 298.15 K (vibrations below 60 cm^-1 counted as 60): 432.1 J/(mol K)
Rotational constants (GHz): 2.730, 0.430, 0.373

COC(=O)O[C@@H](NC(=O)[C@@H]1CCOC1)[C@H](B(O)O)c1nc(Br)ns1, C11H15BBrN3O7S

Harmonic vibrations (cm^-1): 10, 18, 24, 37, 51, 60, 62, 78, 89, 101, 120, 125, 140, 151, 165, 181, 203, 217, 222, 245, 284, 295, 300, 319, 335, 358, 385, 415, 437, 480, 534, 556, 585, 603, 639, 676, 678, 686, 696, 706, 728, 764, 773, 786, 809, 825, 832, 840, 852, 912, 931, 939, 948, 970, 987, 995, 1019, 1068, 1099, 1102, 1119, 1132, 1137, 1140, 1168, 1183, 1190, 1208, 1212, 1231, 1241, 1252, 1254, 1280, 1292, 1304, 1313, 1319, 1333, 1357, 1358, 1390, 1400, 1406, 1418, 1480, 1485, 1500, 1506, 1508, 1509, 1516, 1532, 1562, 1733, 1808, 3021, 3027, 3036, 3071, 3083, 3093, 3122, 3126, 3131, 3141, 3157, 3190, 3512, 3603, 3751
Zero-point energy: 761 kJ/mol
Entropy at 298.15 K (vibrations below 60 cm^-1 counted as 60): 694.7 J/(mol K)
Rotational constants (GHz): 0.312, 0.093, 0.079

C=CCC#CCC(C)(C)C, C10H16

Harmonic vibrations (cm^-1): 30, 60, 61, 139, 145, 206, 235, 268, 275, 295, 327, 329, 376, 386, 403, 405, 490, 565, 620, 758, 794, 901, 918, 938, 939, 954, 955, 960, 962, 1020, 1052, 1065, 1070, 1165, 1194, 1242, 1243, 1284, 1323, 1324, 1352, 1368, 1402, 1404, 1429, 1444, 1474, 1475, 1485, 1492, 1494, 1511, 1512, 1524, 1696, 2313, 3023, 3024, 3025, 3028, 3030, 3057, 3066, 3097, 3100, 3101, 3106, 3112, 3115, 3149, 3162, 3245
Zero-point energy: 607 kJ/mol
Entropy at 298.15 K (vibrations below 60 cm^-1 counted as 60): 454.4 J/(mol K)
Rotational constants (GHz): 2.529, 0.634, 0.574